Computed electron affinities of radicals (isolated molecules, 298.15 K, from a machine-learned potential, ±3 kJ/mol)

radical: anion; electron affinity (kJ/mol)
- [O]Cc1ccc2cccc(-c3ccccc3)c2c1: [O-]Cc1ccc2cccc(-c3ccccc3)c2c1; 222
- [CH2]C(=O)OC1C=CC(c2ccncc2)C=C1: [CH2-]C(=O)OC1C=CC(c2ccncc2)C=C1; 198
- CP(C)c1ccc(C[O])s1: CP(C)c1ccc(C[O-])s1; 234
- C=C[CH]C(=O)N(C)CC(F)(F)F: C=C[CH-]C(=O)N(C)CC(F)(F)F; 184
- CN(C)c1cc([NH])ccn1: CN(C)c1cc([NH-])ccn1; 207
- [CH2]C(=O)CN(C)C(=O)Cc1ccccc1: [CH2-]C(=O)CN(C)C(=O)Cc1ccccc1; 229
- CC(=O)[CH]N(C)C(=O)Cc1ccccc1: CC(=O)[CH-]N(C)C(=O)Cc1ccccc1; 208
- CC(=O)CN(C)C(=O)[CH]c1ccccc1: CC(=O)CN(C)C(=O)[CH-]c1ccccc1; 209
- [NH]C(=O)C1CC(c2ccccc2)OC1=O: [NH-]C(=O)C1CC(c2ccccc2)OC1=O; 327
- NC(=O)[C]1CC(c2ccccc2)OC1=O: NC(=O)[C-]1CC(c2ccccc2)OC1=O; 269